Relaxed molecules: calculated positions (bohr); atoms in the order of the SMILES, hydrogens last

N1: at (-0.586, -5.138, -4.525)
C2: at (-1.833, -4.113, -3.055)
C3: at (-3.376, -2.746, -1.210)
C4: at (-2.315, -0.103, -0.737)
Cl5: at (-4.533, 1.514, 1.256)
C6: at (0.280, -0.141, 0.472)
C7: at (1.439, 2.473, 0.770)
C8: at (4.019, 2.371, 1.971)
F9: at (5.652, 0.975, 0.459)
H10: at (-5.302, -2.618, -1.922)
H11: at (-3.421, -3.807, 0.555)
H12: at (-2.279, 0.958, -2.499)
H13: at (0.141, -1.074, 2.310)
H14: at (1.509, -1.298, -0.716)
H15: at (0.229, 3.657, 1.947)
H16: at (1.591, 3.388, -1.073)
H17: at (4.827, 4.251, 2.181)
H18: at (3.956, 1.449, 3.813)

Bonds of each atom but hydrogen, with their lengths:
N1: C2 2.183
C2: N1 2.183, C3 2.767
C3: C2 2.767, C4 2.887, H10 2.057, H11 2.060
C4: C3 2.887, Cl5 3.392, C6 2.863, H12 2.057
Cl5: C4 3.392
C6: C4 2.863, C7 2.875, H13 2.066, H14 2.064
C7: C6 2.875, C8 2.848, H15 2.062, H16 2.063
C8: C7 2.848, F9 2.627, H17 2.057, H18 2.061
F9: C8 2.627

Triple bond: N1#C2

SMILES: N#CC[C@@H](Cl)CCCF


C1: at (0.309, 1.153, -4.586)
C2: at (-0.918, 1.005, -2.675)
C3: at (-2.271, 0.773, -0.264)
O4: at (-4.844, 0.267, -0.579)
C5: at (-1.029, -1.348, 1.260)
O6: at (-2.301, -3.055, 2.076)
C7: at (1.816, -1.459, 1.578)
N8: at (3.073, 1.060, 1.641)
O9: at (2.021, 2.703, 2.881)
O10: at (5.076, 1.276, 0.536)
H11: at (1.355, 1.322, -6.291)
H12: at (-2.022, 2.527, 0.798)
H13: at (-5.156, -1.336, 0.239)
H14: at (2.645, -2.510, 0.021)
H15: at (2.247, -2.374, 3.364)

Bonds of each atom but hydrogen, with their lengths:
C1: C2 2.276, H11 2.007
C2: C1 2.276, C3 2.774
C3: C2 2.774, O4 2.641, C5 2.892, H12 2.066
O4: C3 2.641, H13 1.826
C5: C3 2.892, O6 2.280, C7 2.865
O6: C5 2.280
C7: C5 2.865, N8 2.816, H14 2.053, H15 2.053
N8: C7 2.816, O9 2.312, O10 2.298
O9: N8 2.312
O10: N8 2.298

Double bonds: C5=O6, N8=O9
Triple bond: C1#C2

SMILES: C#C[C@@H](O)C(=O)C[N+](=O)[O-]